Conformers (computed, isolated molecules, atoms numbered as in the SMILES, hydrogens last, from a machine-learned potential, ±0.1 kcal/mol):

O=C(Cc1ccncc1)C[C@H](O)B(O)O:

{"conformer": "1", "shape": "O1-C2-C3-C4 -97°; C2-C3-C4-C5 -109°; O1-C2-C10-C11 9°; C2-C10-C11-O12 -62°; C10-C11-O12-H25 63°; hydrogen bond O12-H···O1 2.10 Å; hydrogen bond O15-H···O12 2.11 Å", "energy_above_the_lowest_kcal_per_mol": 0.00}
{"conformer": "2", "shape": "O1-C2-C3-C4 121°; C2-C3-C4-C5 -66°; O1-C2-C10-C11 8°; C2-C10-C11-O12 -62°; C10-C11-O12-H25 64°; hydrogen bond O12-H···O1 2.10 Å; hydrogen bond O15-H···O12 2.12 Å", "energy_above_the_lowest_kcal_per_mol": 0.28}
{"conformer": "3", "shape": "O1-C2-C3-C4 0°; C2-C3-C4-C5 -89°; O1-C2-C10-C11 3°; C2-C10-C11-O12 -61°; C10-C11-O12-H25 66°; hydrogen bond O12-H···O1 2.12 Å; hydrogen bond O14-H···O12 2.09 Å", "energy_above_the_lowest_kcal_per_mol": 4.64}
{"conformer": "4", "shape": "O1-C2-C3-C4 -116°; C2-C3-C4-C5 -108°; O1-C2-C10-C11 -89°; C2-C10-C11-O12 -65°; C10-C11-O12-H25 -129°; hydrogen bond O12-H···O15 2.12 Å", "energy_above_the_lowest_kcal_per_mol": 5.86}

O=C(Cc1ccncc1)C[C@H](O)C1CC1:

{"conformer": "1", "shape": "O1-C2-C3-C4 -102°; C2-C3-C4-C5 65°; O1-C2-C10-C11 12°; C2-C10-C11-O12 -62°; C10-C11-O12-H25 62°; hydrogen bond O12-H···O1 2.07 Å", "energy_above_the_lowest_kcal_per_mol": 0.00}
{"conformer": "2", "shape": "O1-C2-C3-C4 -102°; C2-C3-C4-C5 -112°; O1-C2-C10-C11 15°; C2-C10-C11-O12 -63°; C10-C11-O12-H25 59°; hydrogen bond O12-H···O1 2.07 Å", "energy_above_the_lowest_kcal_per_mol": 0.01}
{"conformer": "3", "shape": "O1-C2-C3-C4 107°; C2-C3-C4-C5 -69°; O1-C2-C10-C11 -39°; C2-C10-C11-O12 62°; C10-C11-O12-H25 -46°; hydrogen bond O12-H···O1 1.99 Å", "energy_above_the_lowest_kcal_per_mol": 0.35}
{"conformer": "4", "shape": "O1-C2-C3-C4 -128°; C2-C3-C4-C5 -99°; O1-C2-C10-C11 -87°; C2-C10-C11-O12 -64°; C10-C11-O12-H25 -171°", "energy_above_the_lowest_kcal_per_mol": 0.99}
{"conformer": "5", "shape": "O1-C2-C3-C4 -122°; C2-C3-C4-C5 66°; O1-C2-C10-C11 -62°; C2-C10-C11-O12 63°; C10-C11-O12-H25 -35°; hydrogen bond O12-H···O1 1.99 Å", "energy_above_the_lowest_kcal_per_mol": 1.22}

O=C(Cc1ccncc1)C[C@H](O)CF:

{"conformer": "1", "shape": "O1-C2-C3-C4 101°; C2-C3-C4-C5 -65°; O1-C2-C10-C11 -30°; C2-C10-C11-O12 60°; C10-C11-O12-H24 -49°; hydrogen bond O12-H···O1 1.99 Å", "energy_above_the_lowest_kcal_per_mol": 0.00}
{"conformer": "2", "shape": "O1-C2-C3-C4 -102°; C2-C3-C4-C5 -115°; O1-C2-C10-C11 10°; C2-C10-C11-O12 -62°; C10-C11-O12-H24 61°; hydrogen bond O12-H···O1 2.07 Å", "energy_above_the_lowest_kcal_per_mol": 0.06}
{"conformer": "3", "shape": "O1-C2-C3-C4 114°; C2-C3-C4-C5 113°; O1-C2-C10-C11 81°; C2-C10-C11-O12 58°; C10-C11-O12-H24 -175°", "energy_above_the_lowest_kcal_per_mol": 0.60}
{"conformer": "4", "shape": "O1-C2-C3-C4 -99°; C2-C3-C4-C5 -112°; O1-C2-C10-C11 11°; C2-C10-C11-O12 -171°; C10-C11-O12-H24 -174°", "energy_above_the_lowest_kcal_per_mol": 0.69}
{"conformer": "5", "shape": "O1-C2-C3-C4 -4°; C2-C3-C4-C5 -79°; O1-C2-C10-C11 -22°; C2-C10-C11-O12 61°; C10-C11-O12-H24 -53°; hydrogen bond O12-H···O1 2.03 Å", "energy_above_the_lowest_kcal_per_mol": 0.75}